**Electron affinities of radicals, computed (gas phase, 298.15 K, ±0.03 eV)**

radical	anion	electron affinity (eV)
O=C([N]c1cccc(F)c1)c1cc(OC(F)(F)F)ccn1	O=C([N-]c1cccc(F)c1)c1cc(OC(F)(F)F)ccn1	3.367